Computed reaction enthalpies from bond strengths (isolated molecules, 298.15 K, bond dissociation enthalpies in kJ/mol, machine-learned potential, ±2 kJ/mol):

COC1CCCC(C(N)=O)O1 + O -> CO + NC(=O)C1CCCC(O)O1
Broken: C-O in COC1CCCC(C(N)=O)O1 353.1, O-H in O 496.4
Formed: C-O in CO 384.1, O-H in NC(=O)C1CCCC(O)O1 442.5
ΔH = 849.5 - 826.6 = 22.9 kJ/mol